# Bond dissociation enthalpy by substituent (computed, isolated molecules, 298.15 K, ±0.02 eV)

substituent,molecule,product,bond dissociation enthalpy (eV)
acetamido,CC(=O)NCOC(=O)C(N)O,CC(=O)NCOC(=O)[CH]O + [NH2],3.223
acetyl,CC(=O)COC(=O)C(N)O,CC(=O)COC(=O)[CH]O + [NH2],3.270
H,COC(=O)C(N)O,COC(=O)[CH]O + [NH2],3.278
methoxy,COCOC(=O)C(N)O,COCOC(=O)[CH]O + [NH2],3.291
carboxy,NC(O)C(=O)OCC(=O)O,[NH2] + O=C(O)COC(=O)[CH]O,3.261
hydroxymethyl,NC(O)C(=O)OCCO,[NH2] + O=C([CH]O)OCCO,3.280
vinyl,C=CCOC(=O)C(N)O,C=CCOC(=O)[CH]O + [NH2],3.276
acetoxy,CC(=O)OCOC(=O)C(N)O,CC(=O)OCOC(=O)[CH]O + [NH2],3.300
aminomethyl,NCCOC(=O)C(N)O,NCCOC(=O)[CH]O + [NH2],3.295
phenyl,NC(O)C(=O)OCc1ccccc1,[NH2] + O=C([CH]O)OCc1ccccc1,3.281
formyl,NC(O)C(=O)OCC=O,[NH2] + O=CCOC(=O)[CH]O,3.265
fluoro,NC(O)C(=O)OCF,[NH2] + O=C([CH]O)OCF,3.241

substituent,molecule,product,bond dissociation enthalpy (eV)
methoxycarbonyl,COC(=O)CC(C)COC(C)=O,COC(=O)CC(C)[CH]OC(C)=O + [H],4.315
nitro,CC(=O)OCC(C)C[N+](=O)[O-],CC(=O)O[CH]C(C)C[N+](=O)[O-] + [H],4.284
mercapto,CC(=O)OCC(C)CS,CC(=O)O[CH]C(C)CS + [H],4.269
ethynyl,C#CCC(C)COC(C)=O,C#CCC(C)[CH]OC(C)=O + [H],4.279
amino,CC(=O)OCC(C)CN,CC(=O)O[CH]C(C)CN + [H],4.317
hydroxymethyl,CC(=O)OCC(C)CCO,CC(=O)O[CH]C(C)CCO + [H],4.278
chloro,CC(=O)OCC(C)CCl,CC(=O)O[CH]C(C)CCl + [H],4.266
fluoro,CC(=O)OCC(C)CF,CC(=O)O[CH]C(C)CF + [H],4.272
cyano,CC(=O)OCC(C)CC#N,CC(=O)O[CH]C(C)CC#N + [H],4.268
H,CC(=O)OCC(C)C,CC(=O)O[CH]C(C)C + [H],4.263
methylsulfonyl,CC(=O)OCC(C)CS(C)(=O)=O,CC(=O)O[CH]C(C)CS(C)(=O)=O + [H],4.300
bromo,CC(=O)OCC(C)CBr,CC(=O)O[CH]C(C)CBr + [H],4.278

substituent,molecule,product,bond dissociation enthalpy (eV)
fluoromethyl,CC(=O)CSSCCF,CC(=O)C[S] + FCC[S],2.860
methylsulfonyl,CC(=O)CSSCS(C)(=O)=O,CC(=O)C[S] + CS(=O)(=O)C[S],2.993
difluoromethyl,CC(=O)CSSCC(F)F,CC(=O)C[S] + FC(F)C[S],2.870
chloromethyl,CC(=O)CSSCCCl,CC(=O)C[S] + [S]CCCl,2.873
phenyl,CC(=O)CSSCc1ccccc1,CC(=O)C[S] + [S]Cc1ccccc1,3.005
H,CSSCC(C)=O,C[S] + CC(=O)C[S],2.833